## Reaction enthalpies from bond strengths, calculated (isolated molecules, 298.15 K, bond dissociation enthalpies in kJ/mol, from a machine-learned potential, ±2 kJ/mol)

C=Cc1cccc(C=CCCC)c1 + Cl → C=Cc1cccc(C=CCCCCl)c1 + [H][H]: ΔH 64.6 kJ/mol
  broken: C-H in C=Cc1cccc(C=CCCC)c1 424.2, Cl-H in Cl 431.1
  formed: C-Cl in C=Cc1cccc(C=CCCCCl)c1 355.3, H-H in [H][H] 435.4